# Isomers of C12H17BCl2N2O5 (computed, isolated molecules, 298.15 K, ±0.014 eV)

isomer,ΔH relative to the lowest isomer listed (eV)
C[C@@H](Cl)CC[C@](C)(CB(O)O)/C(=C\c1onnc1Cl)C(=O)O,0.258
C[C@@H](Cl)CC[C@@](C)(CB(O)O)/C(=C\c1onnc1Cl)C(=O)O,0.114
C[C@@H](Cl)CC[C@](C)(CB(O)O)/C(=C/c1onnc1Cl)C(=O)O,0.026
C[C@@H](Cl)CC[C@@](C)(CB(O)O)/C(=C/c1onnc1Cl)C(=O)O,0.000